Bond dissociation enthalpy by substituent, calculated (isolated molecules, 298.15 K, ±3 kJ/mol)

substituent,molecule,product,bond dissociation enthalpy (kJ/mol)
trimethylsilyl,CC(C)OC(=O)C[Si](C)(C)C,C[C](C)OC(=O)C[Si](C)(C)C + [H],415
2-oxopropyl,CC(=O)CCC(=O)OC(C)C,C[C](C)OC(=O)CCC(C)=O + [H],415
methylthio,CSCC(=O)OC(C)C,CSCC(=O)O[C](C)C + [H],416
vinyl,C=CCC(=O)OC(C)C,C=CCC(=O)O[C](C)C + [H],416
chloromethyl,CC(C)OC(=O)CCCl,C[C](C)OC(=O)CCCl + [H],416
4-(trifluoromethyl)phenyl,CC(C)OC(=O)Cc1ccc(C(F)(F)F)cc1,C[C](C)OC(=O)Cc1ccc(C(F)(F)F)cc1 + [H],416
formyl,CC(C)OC(=O)CC=O,C[C](C)OC(=O)CC=O + [H],417
carboxy,CC(C)OC(=O)CC(=O)O,C[C](C)OC(=O)CC(=O)O + [H],418

substituent,molecule,product,bond dissociation enthalpy (kJ/mol)
cyclopropyl,CN(C)c1cccc(C(=O)OCC2CC2)c1,CN(C)c1c[c]cc(C(=O)OCC2CC2)c1 + [H],470
tert-butyl,CN(C)c1cccc(C(=O)OCC(C)(C)C)c1,CN(C)c1c[c]cc(C(=O)OCC(C)(C)C)c1 + [H],470
aminomethyl,CN(C)c1cccc(C(=O)OCCN)c1,CN(C)c1c[c]cc(C(=O)OCCN)c1 + [H],470
H,COC(=O)c1cccc(N(C)C)c1,COC(=O)c1c[c]cc(N(C)C)c1 + [H],470
methoxycarbonyl,COC(=O)COC(=O)c1cccc(N(C)C)c1,COC(=O)COC(=O)c1c[c]cc(N(C)C)c1 + [H],471
acetamido,CC(=O)NCOC(=O)c1cccc(N(C)C)c1,CC(=O)NCOC(=O)c1c[c]cc(N(C)C)c1 + [H],471
hydroxymethyl,CN(C)c1cccc(C(=O)OCCO)c1,CN(C)c1c[c]cc(C(=O)OCCO)c1 + [H],471
trifluoromethyl,CN(C)c1cccc(C(=O)OCC(F)(F)F)c1,CN(C)c1c[c]cc(C(=O)OCC(F)(F)F)c1 + [H],471